**Bonds broken and formed (calculated, gas phase, 298.15 K, bond dissociation enthalpies in kJ/mol, from a machine-learned potential, ±3 kJ/mol)**

O=CCCC(=O)c1ccc(C(F)(F)F)cc1 + hydrogen chloride, Cl → O=CCCCl + O=Cc1ccc(C(F)(F)F)cc1: ΔH 57.6 kJ/mol
  broken: C-C in O=CCCC(=O)c1ccc(C(F)(F)F)cc1 359.3, Cl-H in hydrogen chloride, Cl 431.1
  formed: C-Cl in O=CCCCl 351.0, C-H in O=Cc1ccc(C(F)(F)F)cc1 381.8

O=CCCC(=O)c1ccc(Cl)cc1 + hydrogen peroxide, OO → water, O + O=C(O)CCC(=O)c1ccc(Cl)cc1: ΔH -371.0 kJ/mol
  broken: H-C in O=CCCC(=O)c1ccc(Cl)cc1 377.3, O-O in hydrogen peroxide, OO 209.5
  formed: H-O in water, O 496.4, C-O in O=C(O)CCC(=O)c1ccc(Cl)cc1 461.4